Computed bond strengths (isolated molecules, 298.15 K, ±0.019 eV)

**FC(F)(F)C(Cl)Cl**

{"bond": "C-Cl", "radicals_formed": "FC(F)(F)[CH]Cl + [Cl]", "bond_dissociation_enthalpy_ev": 3.317}
{"bond": "C-C", "radicals_formed": "F[C](F)F + Cl[CH]Cl", "bond_dissociation_enthalpy_ev": 3.854}
{"bond": "C-H", "radicals_formed": "FC(F)(F)[C](Cl)Cl + [H]", "bond_dissociation_enthalpy_ev": 4.145}
{"bond": "C-F", "radicals_formed": "[F] + F[C](F)C(Cl)Cl", "bond_dissociation_enthalpy_ev": 5.415}

**FC(F)(F)OC(Cl)Cl**

{"bond": "C-Cl", "radicals_formed": "FC(F)(F)O[CH]Cl + [Cl]", "bond_dissociation_enthalpy_ev": 3.372}
{"bond": "C-O", "radicals_formed": "[O]C(F)(F)F + Cl[CH]Cl", "bond_dissociation_enthalpy_ev": 3.893}
{"bond": "C-H", "radicals_formed": "FC(F)(F)O[C](Cl)Cl + [H]", "bond_dissociation_enthalpy_ev": 4.169}
{"bond": "C-O", "radicals_formed": "F[C](F)F + [O]C(Cl)Cl", "bond_dissociation_enthalpy_ev": 4.333}
{"bond": "C-F", "radicals_formed": "[F] + F[C](F)OC(Cl)Cl", "bond_dissociation_enthalpy_ev": 5.508}

**FC(F)C(Cl)Cl**

{"bond": "C-Cl", "radicals_formed": "FC(F)[CH]Cl + [Cl]", "bond_dissociation_enthalpy_ev": 3.383}
{"bond": "C-C", "radicals_formed": "F[CH]F + Cl[CH]Cl", "bond_dissociation_enthalpy_ev": 3.786}
{"bond": "C-H", "radicals_formed": "FC(F)[C](Cl)Cl + [H]", "bond_dissociation_enthalpy_ev": 4.155}
{"bond": "C-H", "radicals_formed": "F[C](F)C(Cl)Cl + [H]", "bond_dissociation_enthalpy_ev": 4.441}
{"bond": "C-F", "radicals_formed": "[F] + F[CH]C(Cl)Cl", "bond_dissociation_enthalpy_ev": 5.126}

**N#Cc1ccc(C(Cl)Cl)cc1**

{"bond": "C-Cl", "radicals_formed": "N#Cc1ccc([CH]Cl)cc1 + [Cl]", "bond_dissociation_enthalpy_ev": 2.850}
{"bond": "C-H", "radicals_formed": "N#Cc1ccc([C](Cl)Cl)cc1 + [H]", "bond_dissociation_enthalpy_ev": 4.134}
{"bond": "C-C", "radicals_formed": "N#Cc1cc[c]cc1 + Cl[CH]Cl", "bond_dissociation_enthalpy_ev": 4.246}
{"bond": "C-H", "radicals_formed": "N#Cc1c[c]c(C(Cl)Cl)cc1 + [H]", "bond_dissociation_enthalpy_ev": 4.976}
{"bond": "C-H", "radicals_formed": "N#Cc1[c]cc(C(Cl)Cl)cc1 + [H]", "bond_dissociation_enthalpy_ev": 4.982}
{"bond": "C-C", "radicals_formed": "[C]#N + ClC(Cl)c1cc[c]cc1", "bond_dissociation_enthalpy_ev": 5.769}

**O=CC(Cl)Cl**

{"bond": "C-Cl", "radicals_formed": "O=C[CH]Cl + [Cl]", "bond_dissociation_enthalpy_ev": 2.976}
{"bond": "C-C", "radicals_formed": "[CH]=O + Cl[CH]Cl", "bond_dissociation_enthalpy_ev": 3.312}
{"bond": "C-H", "radicals_formed": "O=C[C](Cl)Cl + [H]", "bond_dissociation_enthalpy_ev": 3.723}
{"bond": "C-H", "radicals_formed": "O=[C]C(Cl)Cl + [H]", "bond_dissociation_enthalpy_ev": 4.022}

**O=[N+]([O-])C(Cl)Cl**

{"bond": "C-N", "radicals_formed": "O=[N+][O-] + Cl[CH]Cl", "bond_dissociation_enthalpy_ev": 2.030}
{"bond": "C-Cl", "radicals_formed": "O=[N+]([O-])[CH]Cl + [Cl]", "bond_dissociation_enthalpy_ev": 3.089}
{"bond": "C-H", "radicals_formed": "O=[N+]([O-])[C](Cl)Cl + [H]", "bond_dissociation_enthalpy_ev": 4.004}

**SC(Cl)Cl**

{"bond": "C-S", "radicals_formed": "[SH] + Cl[CH]Cl", "bond_dissociation_enthalpy_ev": 2.902}
{"bond": "C-Cl", "radicals_formed": "S[CH]Cl + [Cl]", "bond_dissociation_enthalpy_ev": 3.124}
{"bond": "S-H", "radicals_formed": "[S]C(Cl)Cl + [H]", "bond_dissociation_enthalpy_ev": 3.834}
{"bond": "C-H", "radicals_formed": "S[C](Cl)Cl + [H]", "bond_dissociation_enthalpy_ev": 3.938}

**C#CC(=C=O)CC=C**

{"bond": "C-C", "radicals_formed": "C#C[C]=C=O + [CH2]C=C", "bond_dissociation_enthalpy_ev": 2.918}
{"bond": "C-H", "radicals_formed": "C#CC(=C=O)[CH]C=C + [H]", "bond_dissociation_enthalpy_ev": 3.419}
{"bond": "C-C", "radicals_formed": "C#CC([CH2])=C=O + [CH]=C", "bond_dissociation_enthalpy_ev": 3.944}
{"bond": "C-H", "radicals_formed": "C#CC(=C=O)C[C]=C + [H]", "bond_dissociation_enthalpy_ev": 4.687}
{"bond": "C-H", "radicals_formed": "[CH]=CCC(=C=O)C#C + [H]", "bond_dissociation_enthalpy_ev": 4.827}
{"bond": "C-H", "radicals_formed": "[C]#CC(=C=O)CC=C + [H]", "bond_dissociation_enthalpy_ev": 5.281}
{"bond": "C-C", "radicals_formed": "[C]#C + C=CC[C]=C=O", "bond_dissociation_enthalpy_ev": 5.476}